Computed bond dissociation enthalpy by substituent (isolated molecules, 298.15 K, ±0.6 kcal/mol)

substituent	molecule	product	bond dissociation enthalpy (kcal/mol)
acetyl	CC(=O)c1cccc(S(=O)(=O)NCO)c1	CC(=O)c1cc[c]c(S(=O)(=O)NCO)c1 + [H]	114.7
formyl	O=Cc1cccc(S(=O)(=O)NCO)c1	O=Cc1cc[c]c(S(=O)(=O)NCO)c1 + [H]	114.7
aminomethyl	NCc1cccc(S(=O)(=O)NCO)c1	NCc1cc[c]c(S(=O)(=O)NCO)c1 + [H]	114.8
methoxycarbonyl	COC(=O)c1cccc(S(=O)(=O)NCO)c1	COC(=O)c1cc[c]c(S(=O)(=O)NCO)c1 + [H]	114.8
methyl	Cc1cccc(S(=O)(=O)NCO)c1	Cc1cc[c]c(S(=O)(=O)NCO)c1 + [H]	114.9
tert-butyl	CC(C)(C)c1cccc(S(=O)(=O)NCO)c1	CC(C)(C)c1cc[c]c(S(=O)(=O)NCO)c1 + [H]	115.0
methylsulfonyl	CS(=O)(=O)c1cccc(S(=O)(=O)NCO)c1	CS(=O)(=O)c1cc[c]c(S(=O)(=O)NCO)c1 + [H]	115.0
cyano	N#Cc1cccc(S(=O)(=O)NCO)c1	N#Cc1cc[c]c(S(=O)(=O)NCO)c1 + [H]	115.1
trifluoromethyl	O=S(=O)(NCO)c1cccc(C(F)(F)F)c1	O=S(=O)(NCO)c1[c]ccc(C(F)(F)F)c1 + [H]	115.1
nitro	O=[N+]([O-])c1cccc(S(=O)(=O)NCO)c1	O=[N+]([O-])c1cc[c]c(S(=O)(=O)NCO)c1 + [H]	115.3
chloro	O=S(=O)(NCO)c1cccc(Cl)c1	O=S(=O)(NCO)c1[c]ccc(Cl)c1 + [H]	115.3
fluoro	O=S(=O)(NCO)c1cccc(F)c1	O=S(=O)(NCO)c1[c]ccc(F)c1 + [H]	115.5